Computed conformers (isolated molecules, atoms numbered as in the SMILES, hydrogens last, ±0.4 kJ/mol)

C=CCNC(=O)C[S@](C)=O:

conformer	shape	ΔE (kJ/mol)
1	C1-C2-C3-N4 -111°; C2-C3-N4-C5 83°; C3-N4-C5-O6 10°; N4-C5-C7-S8 59°; C5-C7-S8-C9 52°; hydrogen bond N4-H···O10 2.01 Å	0.00
2	C1-C2-C3-N4 -121°; C2-C3-N4-C5 -151°; C3-N4-C5-O6 5°; N4-C5-C7-S8 54°; C5-C7-S8-C9 52°; hydrogen bond N4-H···O10 2.00 Å	1.83
3	C1-C2-C3-N4 3°; C2-C3-N4-C5 -107°; C3-N4-C5-O6 0°; N4-C5-C7-S8 49°; C5-C7-S8-C9 54°; hydrogen bond N4-H···O10 1.98 Å	2.06
4	C1-C2-C3-N4 114°; C2-C3-N4-C5 -90°; C3-N4-C5-O6 0°; N4-C5-C7-S8 48°; C5-C7-S8-C9 55°; hydrogen bond N4-H···O10 1.96 Å	3.90
5	C1-C2-C3-N4 -121°; C2-C3-N4-C5 -92°; C3-N4-C5-O6 -6°; N4-C5-C7-S8 -52°; C5-C7-S8-C9 178°; hydrogen bond N4-H···O10 2.04 Å	6.98

C=CCNC(=O)C[Si](C)(C)C:

conformer	shape	ΔE (kJ/mol)
1	C1-C2-C3-N4 -119°; C2-C3-N4-C5 -115°; C3-N4-C5-O6 -5°; N4-C5-C7-Si8 -110°; C5-C7-Si8-C9 45°	0.00
2	C1-C2-C3-N4 -119°; C2-C3-N4-C5 -81°; C3-N4-C5-O6 -9°; N4-C5-C7-Si8 -97°; C5-C7-Si8-C9 60°	0.01
3	C1-C2-C3-N4 -121°; C2-C3-N4-C5 -91°; C3-N4-C5-O6 -7°; N4-C5-C7-Si8 -103°; C5-C7-Si8-C9 176°	0.15
4	C1-C2-C3-N4 -120°; C2-C3-N4-C5 -107°; C3-N4-C5-O6 -5°; N4-C5-C7-Si8 -103°; C5-C7-Si8-C9 177°	0.30
5	C1-C2-C3-N4 119°; C2-C3-N4-C5 145°; C3-N4-C5-O6 -6°; N4-C5-C7-Si8 -101°; C5-C7-Si8-C9 173°	1.09